## Isomers, calculated (gas phase, 298.15 K)

### C6H8ClNO (±0.19 kcal/mol)

{"isomer": "C#CC/N=C(\\CCl)OC", "relative_enthalpy_kcal_per_mol": 0.0}
{"isomer": "C#CC/N=C(/CCl)OC", "relative_enthalpy_kcal_per_mol": 3.9}

### C10H10OS (±0.5 kcal/mol)

{"isomer": "CCc1ccc(-c2cccs2)o1", "relative_enthalpy_kcal_per_mol": 0.0}
{"isomer": "O/C=C/C=C/C=C/c1cccs1", "relative_enthalpy_kcal_per_mol": 21.0}
{"isomer": "CC#C[C@H](C=O)Cc1cccs1", "relative_enthalpy_kcal_per_mol": 35.7}
{"isomer": "C#CCC[C@H](C=O)c1cccs1", "relative_enthalpy_kcal_per_mol": 37.6}
{"isomer": "C#CCc1ccc([S@](C)=O)cc1", "relative_enthalpy_kcal_per_mol": 45.9}

### C12H18FN3O2 (±0.3 kcal/mol)

{"isomer": "CC(=O)N1CO[C@H](F)[C@H](C[C@@H]2NCC[C@H]2C#N)C1", "relative_enthalpy_kcal_per_mol": 0.0}
{"isomer": "CC(=O)N1CO[C@H](F)[C@H](C[C@@H]2NCC[C@@H]2C#N)C1", "relative_enthalpy_kcal_per_mol": 1.0}
{"isomer": "CC(=O)N1CO[C@H](F)[C@H](C[C@H]2NCC[C@H]2C#N)C1", "relative_enthalpy_kcal_per_mol": 1.1}
{"isomer": "CC(=O)N1CO[C@H](F)[C@@H](C[C@H]2NCC[C@H]2C#N)C1", "relative_enthalpy_kcal_per_mol": 4.3}

### C9H14F4O2 (±0.2 kcal/mol)

{"isomer": "CC[C@]1(OC(F)(F)F)CCOCC[C@@H]1F", "relative_enthalpy_kcal_per_mol": 0.0}
{"isomer": "CC[C@]1(OC(F)(F)F)CCOCC[C@H]1F", "relative_enthalpy_kcal_per_mol": 0.3}

### C10H9BrN2 (±0.6 kcal/mol)

{"isomer": "NCc1ccc2ccc(Br)cc2n1", "relative_enthalpy_kcal_per_mol": 0.0}
{"isomer": "NCc1ccc2ccc(Br)nc2c1", "relative_enthalpy_kcal_per_mol": 0.5}
{"isomer": "Brc1ccc2nc(C3CC3)[nH]c2c1", "relative_enthalpy_kcal_per_mol": 11.6}
{"isomer": "Brc1cc(Cc2ccccc2)[nH]n1", "relative_enthalpy_kcal_per_mol": 16.1}
{"isomer": "Brc1nc2ccc(C3CC3)cc2[nH]1", "relative_enthalpy_kcal_per_mol": 17.7}

### C14H15NO (±0.7 kcal/mol)

{"isomer": "CC(=O)C[C@H](C)c1nccc2ccccc12", "relative_enthalpy_kcal_per_mol": 0.0}
{"isomer": "OCc1cccc(NCc2ccccc2)c1", "relative_enthalpy_kcal_per_mol": 15.6}

### C11H10N6O3 (±0.3 kcal/mol)

{"isomer": "C/C=C/c1ccnc(N(C(C)=O)C(=O)c2nnno2)n1", "relative_enthalpy_kcal_per_mol": 0.0}
{"isomer": "C/C=C\\c1ccnc(N(C(C)=O)C(=O)c2nnno2)n1", "relative_enthalpy_kcal_per_mol": 2.6}

### C7H9N3S2 (±0.2 kcal/mol)

{"isomer": "C1Nc2snnc2[C@H]2CC[C@H]2S1", "relative_enthalpy_kcal_per_mol": 0.0}
{"isomer": "C1Nc2snnc2[C@H]2CC[C@@H]2S1", "relative_enthalpy_kcal_per_mol": 0.8}